## Computed geometry (isolated molecules, Å, at the energy minimum)

### C=CCN(C)C(=O)CC1CCC1, C10H17NO

Rotational constants (GHz): 1.557, 0.540, 0.477

29
C=CCN(C)C(=O)CC1CCC1 C10H17NO
C 1.7784 0.0876 -2.2788
H 1.9712 -2.8174 0.6750
H -0.1103 1.9173 1.3215
C -0.8352 1.3793 1.9365
H 2.0355 -3.4267 -0.9932
O 0.2394 -1.5993 1.4384
H -2.4471 2.0515 -0.0596
C -2.6817 1.4837 0.8424
H -1.6936 -0.7764 -0.7382
H -2.6813 1.8910 2.9917
H 1.2947 -1.9385 -2.7163
H 2.3171 0.4733 -0.2785
H -0.0868 -0.9409 -2.3586
H -0.5391 0.5476 -0.7509
H 2.9663 1.6574 -1.5431
C -2.1362 2.1962 2.1000
C -0.9612 -0.2420 -0.1248
H -3.7326 1.2015 0.8220
N 0.9679 -1.6530 -0.7045
H -2.0402 -0.4055 1.7214
H -2.0661 3.2812 2.0799
H 3.0251 -2.0338 -0.5207
C 2.0681 -2.5348 -0.3670
C 0.1306 -1.2172 0.2830
C -1.6328 0.3741 1.0790
C 2.3856 0.7759 -1.3155
H -0.3399 0.9991 2.8254
H 1.8631 0.4115 -3.3101
C 0.9408 -1.1430 -2.0562

### C=CCN(C)C(=O)C[C@H]1CO1, C8H13NO2

Rotational constants (GHz): 1.504, 0.802, 0.651

24
C=CCN(C)C(=O)C[C@H]1CO1 C8H13NO2
H 1.1894 0.2447 2.0432
H -1.4518 -0.0290 -0.4051
H -0.7456 -1.0909 2.8787
C -0.8357 0.2906 -1.2441
H -0.2304 0.7555 1.1837
H 2.7859 -1.3002 -0.7626
C 0.4398 -0.0921 1.3227
C -0.8849 1.7876 -1.3753
N 1.1316 -0.3842 0.0836
C -2.0529 2.5510 -0.9489
H -0.2528 2.2059 -2.1504
C 0.6020 -0.1944 -1.1523
C 2.4821 -0.9017 0.1989
C -0.3081 -1.2603 1.9010
H -2.2717 3.5030 -1.4139
O 1.2399 -0.3854 -2.1790
H -2.8959 2.0246 -0.5186
C -0.4656 -2.4378 1.3012
H 3.1757 -0.1117 0.4913
H -1.2309 -0.1531 -2.1568
H -1.0233 -3.2324 1.7738
H 2.5039 -1.6888 0.9518
H -0.0374 -2.6339 0.3272
O -0.8634 2.5328 -0.1503

### C=CCN(C)C(=O)CC=O, C7H11NO2

Rotational constants (GHz): 1.638, 1.061, 0.828

21
C=CCN(C)C(=O)CC=O C7H11NO2
H 1.7334 1.7286 -1.3787
H -2.8101 1.9518 0.8306
N -0.1566 -0.7417 -0.3094
O 3.0694 0.4328 1.1388
C -2.0582 1.2390 0.5272
C -1.0406 -1.7640 -0.8396
H -0.7601 -2.7428 -0.4503
H 0.6688 -0.1150 1.5124
C 0.6291 -0.0365 -1.1645
C 1.4885 1.0642 -0.5525
H 0.9888 1.6147 0.2396
H 3.4035 -0.0207 -0.7913
C 2.7615 0.4495 -0.0285
H -0.9561 -1.7686 -1.9204
C -0.2857 -0.4473 1.1044
H -2.0690 -1.5496 -0.5495
O 0.6993 -0.2758 -2.3597
H -1.5380 0.7142 2.4860
H -1.9002 1.0993 -0.5343
C -1.3574 0.5563 1.4288
H -0.5104 -1.3886 1.6107

### C=CCN(C)C(=O)CCC, C8H15NO

Rotational constants (GHz): 1.782, 0.943, 0.770

25
C=CCN(C)C(=O)CCC C8H15NO
C -1.3931 -1.3762 0.4396
H 1.5409 -1.3667 0.9995
H -2.8051 1.7650 1.0256
H 1.5049 2.3617 1.1349
C 2.1634 1.9828 0.3515
C -2.2296 -0.2565 0.9978
H -0.7242 -1.7518 1.2138
N -0.6395 -1.0285 -0.7433
H -2.0463 -2.2131 0.1806
O 1.2147 -0.2083 -1.7441
C 2.5111 0.5215 0.5971
H 3.0587 2.6027 0.3404
H -1.5105 -2.1913 -2.2578
C -1.3406 -1.1430 -2.0076
H -2.9009 -0.5341 1.8028
H 3.0417 0.4240 1.5458
H 1.6620 2.1004 -0.6074
H 3.1743 0.1622 -0.1880
H -0.7346 -0.6840 -2.7804
H -1.5192 1.3056 -0.2226
C 1.2763 -0.3660 0.6469
C 0.6253 -0.5166 -0.7191
H -2.3036 -0.6357 -1.9433
H 0.5554 0.0408 1.3587
C -2.1818 1.0052 0.5786

### C=CCN(C)C(=O)CF, C6H10FNO

Rotational constants (GHz): 3.186, 0.953, 0.794

19
C=CCN(C)C(=O)CF C6H10FNO
C -1.4996 -2.2407 1.4385
F 0.9644 2.4185 -1.9116
H -0.0453 -1.9198 -0.7154
H 1.3998 -1.5145 0.2343
H -0.0795 -0.8855 2.1888
H -1.8549 -2.8147 0.5920
H -0.8958 0.1560 -2.1381
O 2.1713 0.6195 0.7551
C 1.2794 0.9439 -0.0170
H 2.2780 2.7537 -0.4224
C 0.3514 -1.2756 0.0707
C 1.2758 2.3622 -0.5629
C -0.4294 -1.4552 1.3361
H -1.0405 1.5707 -1.0955
N 0.2927 0.1034 -0.4011
H -2.0398 -2.3416 2.3682
C -0.9161 0.4945 -1.1024
H 0.5585 2.9797 -0.0205
H -1.7704 0.0454 -0.5968

### C=CCN(C)C(=O)COC(C)=O, C8H13NO3

Rotational constants (GHz): 1.874, 0.510, 0.473

25
C=CCN(C)C(=O)COC(C)=O C8H13NO3
C -0.1069 -0.1041 0.5656
H -2.9046 1.2610 0.8603
H -2.8921 0.3323 -2.8440
C -2.3069 0.5123 -1.9549
O -0.2718 -0.9535 1.4210
H 3.1810 -3.4717 0.0469
C -0.7494 1.9658 -0.6190
H 2.0637 -3.5082 1.4065
C -1.6014 1.6314 -1.8145
H -1.8246 2.1630 1.9414
H -2.3174 -0.2492 -1.1859
N -0.8567 1.0273 0.4760
H -1.9683 0.4000 2.1018
O 2.8516 -0.5933 1.3172
C 2.9110 -2.9768 0.9765
H 1.7128 0.5445 -0.4052
H 3.7419 -2.9841 1.6724
O 1.6208 -1.5144 -0.3252
C 2.4887 -1.5667 0.7134
H -1.0357 2.9491 -0.2386
C 0.9868 -0.2631 -0.4916
C -1.9575 1.2264 1.3999
H 0.5551 -0.2706 -1.4899
H 0.2911 2.0645 -0.9299
H -1.6111 2.3782 -2.6001